## Conformers (computed, gas phase, atoms numbered as in the SMILES, hydrogens last, ±0.1 kcal/mol)

### CN(C)CCCCCF

conformer	shape	ΔE (kcal/mol)
1	C1-N2-C4-C5 -65°; N2-C4-C5-C6 -50°; C4-C5-C6-C7 -58°; C5-C6-C7-C8 -175°; C6-C7-C8-F9 63°	0.00
2	C1-N2-C4-C5 -172°; N2-C4-C5-C6 51°; C4-C5-C6-C7 55°; C5-C6-C7-C8 58°; C6-C7-C8-F9 57°	0.49
3	C1-N2-C4-C5 -69°; N2-C4-C5-C6 -174°; C4-C5-C6-C7 -179°; C5-C6-C7-C8 -180°; C6-C7-C8-F9 -63°	0.54
4	C1-N2-C4-C5 -170°; N2-C4-C5-C6 174°; C4-C5-C6-C7 -175°; C5-C6-C7-C8 -64°; C6-C7-C8-F9 -59°	1.00
5	C1-N2-C4-C5 -66°; N2-C4-C5-C6 -55°; C4-C5-C6-C7 -173°; C5-C6-C7-C8 -69°; C6-C7-C8-F9 72°	1.16

### c1cnc2c(Cc3nncs3)cncc2c1

conformer	shape	ΔE (kcal/mol)
1	C4-C5-C6-C7 82°; C5-C6-C7-N8 109°	0.00
2	C4-C5-C6-C7 71°; C5-C6-C7-N8 -155°	1.19
3	C4-C5-C6-C7 154°; C5-C6-C7-N8 104°	1.66

### CC(C)c1ccncc1Cl

conformer	shape	ΔE (kcal/mol)
1	C1-C2-C4-C5 62°	0.00
2	C1-C2-C4-C5 -116°	1.18

### CO[C@H]1CCC[C@H]1CC[C@@H](Cl)[C@@H]1CNCC[C@@H](N)N1

conformer	shape	ΔE (kcal/mol)
1	C1-O2-C3-C4 81°; C6-C7-C8-C9 180°; C7-C8-C9-C10 176°; C8-C9-C10-Cl11 67°; C9-C10-C12-C13 -175°	0.00
2	C1-O2-C3-C4 79°; C6-C7-C8-C9 178°; C7-C8-C9-C10 175°; C8-C9-C10-Cl11 68°; C9-C10-C12-C13 -55°	0.82
3	C1-O2-C3-C4 81°; C6-C7-C8-C9 178°; C7-C8-C9-C10 170°; C8-C9-C10-Cl11 62°; C9-C10-C12-C13 179°	0.92
4	C1-O2-C3-C4 79°; C6-C7-C8-C9 -63°; C7-C8-C9-C10 177°; C8-C9-C10-Cl11 62°; C9-C10-C12-C13 176°	2.25
5	C1-O2-C3-C4 70°; C6-C7-C8-C9 178°; C7-C8-C9-C10 46°; C8-C9-C10-Cl11 58°; C9-C10-C12-C13 63°	3.08

### CO[C@H]1CCC[C@@H]1CC[C@H](Cl)[C@H]1CNCC[C@H](N)N1

conformer	shape	ΔE (kcal/mol)
1	C1-O2-C3-C4 75°; C6-C7-C8-C9 180°; C7-C8-C9-C10 -68°; C8-C9-C10-Cl11 -72°; C9-C10-C12-C13 164°; hydrogen bond N19-H···O2 2.22 Å	0.00
2	C1-O2-C3-C4 76°; C6-C7-C8-C9 -180°; C7-C8-C9-C10 -59°; C8-C9-C10-Cl11 -61°; C9-C10-C12-C13 -70°	0.28
3	C1-O2-C3-C4 79°; C6-C7-C8-C9 61°; C7-C8-C9-C10 -178°; C8-C9-C10-Cl11 -68°; C9-C10-C12-C13 56°	1.18
4	C1-O2-C3-C4 69°; C6-C7-C8-C9 164°; C7-C8-C9-C10 176°; C8-C9-C10-Cl11 67°; C9-C10-C12-C13 -56°	2.29
5	C1-O2-C3-C4 168°; C6-C7-C8-C9 169°; C7-C8-C9-C10 174°; C8-C9-C10-Cl11 -177°; C9-C10-C12-C13 53°	2.49

### C(C#C[C@H]1CC[C@H]2CCCC[C@H]21)#Cc1ncc[nH]1

conformer	shape	ΔE (kcal/mol)
1	C6 on C7 axial; C4 on C12 equatorial	0.00
2	differs in other angles	3.71
3	differs in other angles	4.03
4	differs in other angles	5.21